Geometry, computed (gas phase, Å, at the energy minimum):

21
C6H11NO3
C 0.555 0.994 0.261
C 0.453 -1.167 -2.704
N 1.708 1.164 0.780
H -1.897 -0.276 0.206
C -0.669 1.269 1.074
H -0.006 -1.451 1.358
C -1.570 0.039 1.200
H -0.559 -0.970 -3.046
H -1.216 2.081 0.592
H 0.654 -2.231 -2.680
H 3.520 1.083 0.363
C 0.361 0.580 -1.170
O 2.728 0.883 -0.141
H -2.471 0.330 1.741
H -0.346 1.611 2.057
H 1.159 -0.655 -3.353
O -0.030 1.331 -2.024
H -1.556 -1.966 2.021
O 0.618 -0.716 -1.352
H -0.554 -0.816 2.906
C -0.883 -1.117 1.911
SMILES: CCC/C(=N/O)C(=O)OC

16
C3H9N3Si
H 0.067 -2.398 1.442
H 1.783 -0.289 0.407
N -0.380 -0.860 -1.190
H 1.026 1.118 1.131
C 0.818 0.162 0.651
H -1.506 -0.647 1.944
H 0.541 -0.818 3.178
C 0.912 1.164 -1.594
C 0.040 0.428 -0.639
H -1.552 1.563 -1.219
H -1.758 0.782 0.204
H -0.848 -0.730 -2.078
Si -0.074 -0.989 1.847
H 0.421 -1.459 -1.357
N -1.090 1.291 -0.361
N 1.600 1.682 -2.367
SMILES: N#CC(N)(N)C[SiH3]

29
C11H14O2S2
H -0.762 1.234 0.514
C -1.495 2.858 1.826
C -0.522 -1.621 -0.440
C 0.757 2.303 1.618
C 0.721 -2.786 -2.573
H 3.203 0.087 0.615
S 0.237 -3.253 -0.912
H 1.324 -1.881 -2.516
H -1.429 4.562 3.218
H -2.368 -1.979 -1.534
H 1.573 -1.627 1.113
O 0.484 -0.657 -0.358
C -0.934 3.796 2.646
H -0.172 -2.625 -3.170
C -0.530 2.005 1.233
H -0.957 -1.843 0.542
O -0.886 -4.217 -1.022
H 2.886 2.336 1.246
H -2.556 2.786 1.645
C 2.208 0.399 0.903
H -2.406 0.140 -2.759
C -1.592 -1.236 -1.400
C 1.142 -0.643 0.918
H 0.403 -0.422 1.693
C 2.021 1.684 1.240
H -0.820 0.646 -1.942
S 0.767 3.650 2.696
H 1.307 -3.611 -2.972
C -1.605 -0.086 -2.071
SMILES: C=C[C@H](OC/C=C\c1cccs1)[S@](C)=O